# Proton affinity by substituent (calculated, gas phase, 298.15 K, machine-learned potential, ±0.5 kcal/mol)

substituent: molecule | product | proton affinity (kcal/mol)
cyano: N#CN1CC(N)CC1=O | N#CN1CC(N)CC1=[OH+] | 197.4
formyl: NC1CC(=O)N(C=O)C1 | NC1CC(=[OH+])N(C=O)C1 | 206.9
chloro: NC1CC(=O)N(Cl)C1 | NC1CC(=[OH+])N(Cl)C1 | 210.9
ethynyl: C#CN1CC(N)CC1=O | C#CN1CC(N)CC1=[OH+] | 212.1
bromo: NC1CC(=O)N(Br)C1 | NC1CC(=[OH+])N(Br)C1 | 212.6
acetoxy: CC(=O)ON1CC(N)CC1=O | CC(=O)ON1CC(N)CC1=[OH+] | 214.6
mercapto: NC1CC(=O)N(S)C1 | NC1CC(=[OH+])N(S)C1 | 215.7
methoxy: CON1CC(N)CC1=O | CON1CC(N)CC1=[OH+] | 218.8
methoxycarbonyl: COC(=O)N1CC(N)CC1=O | COC(=O)N1CC(N)CC1=[OH+] | 219.8
methyl: CN1CC(N)CC1=O | CN1CC(N)CC1=[OH+] | 219.9
ethyl: CCN1CC(N)CC1=O | CCN1CC(N)CC1=[OH+] | 221.3
tert-butyl: CC(C)(C)N1CC(N)CC1=O | CC(C)(C)N1CC(N)CC1=[OH+] | 222.7